**Computed tautomeric equilibria (gas phase, 298.15 K, machine-learned potential, ±1.5 kJ/mol)**

tautomer A: tautomer B, ΔH (A to B) (kJ/mol), ΔG (A to B) (kJ/mol)
- Cc1coc(C)n1: C=C1NC(C)=CO1, 107, 109
- Cc1coc(O)n1: Cc1coc(=O)[nH]1, -40, -41
- Cc1nc(-c2ccccc2)co1: C=C1NC(c2ccccc2)=CO1, 108, 109
- Cc1nc(Br)co1: C=C1NC(Br)=CO1, 112, 113
- Cc1nc(C#N)co1: C=C1NC(C#N)=CO1, 110, 111
- Cc1nc(C(C)C)co1: C=C1NC(C(C)C)=CO1, 108, 110